Conformers, computed (gas phase, atoms numbered as in the SMILES, hydrogens last, machine-learned potential, ±0.4 kJ/mol)

C=C(C)[C@@H](O)/C=C/C(N)=O:

conformer: shape | relative energy (kJ/mol)
1: C1-C2-C4-O5 117°; C2-C4-O5-H17 -57°; C2-C4-C6-C7 -121°; C6-C7-C8-N9 -180°; C7-C8-N9-H20 -178° | 0.00
2: C1-C2-C4-O5 3°; C2-C4-O5-H17 58°; C2-C4-C6-C7 -131°; C6-C7-C8-N9 178°; C7-C8-N9-H20 -174° | 6.94
3: C1-C2-C4-O5 -11°; C2-C4-O5-H17 172°; C2-C4-C6-C7 116°; C6-C7-C8-N9 179°; C7-C8-N9-H20 -4° | 6.95
4: C1-C2-C4-O5 128°; C2-C4-O5-H17 172°; C2-C4-C6-C7 116°; C6-C7-C8-N9 178°; C7-C8-N9-H20 -10° | 8.01
5: C1-C2-C4-O5 122°; C2-C4-O5-H17 -56°; C2-C4-C6-C7 -116°; C6-C7-C8-N9 25°; C7-C8-N9-H20 172° | 8.15

C=C(C)[C@@H](O)/C=C\C(N)=O:

1: C1-C2-C4-O5 134°; C2-C4-O5-H17 -170°; C2-C4-C6-C7 172°; C6-C7-C8-N9 -166°; C7-C8-N9-H20 9°; hydrogen bond O5-H···O10 1.90 Å | 0.00
2: C1-C2-C4-O5 -118°; C2-C4-O5-H17 73°; C2-C4-C6-C7 -96°; C6-C7-C8-N9 -174°; C7-C8-N9-H20 6°; hydrogen bond O5-H···O10 1.75 Å | 3.92
3: C1-C2-C4-O5 -145°; C2-C4-O5-H17 -164°; C2-C4-C6-C7 163°; C6-C7-C8-N9 -159°; C7-C8-N9-H20 11°; hydrogen bond O5-H···O10 1.97 Å | 4.03
4: C1-C2-C4-O5 -5°; C2-C4-O5-H17 72°; C2-C4-C6-C7 -86°; C6-C7-C8-N9 173°; C7-C8-N9-H20 -176°; hydrogen bond O5-H···O10 1.73 Å | 4.96
5: C1-C2-C4-O5 -6°; C2-C4-O5-H17 73°; C2-C4-C6-C7 -89°; C6-C7-C8-N9 177°; C7-C8-N9-H20 2°; hydrogen bond O5-H···O10 1.73 Å | 5.00

C=CC(=O)/C=C/[C@@H](O)CC(=O)O:

1: C1-C2-C3-O4 1°; C2-C3-C5-C6 179°; C5-C6-C7-O8 -2°; C6-C7-O8-H19 -176°; C6-C7-C9-C10 177°; hydrogen bond O8-H···O11 2.08 Å | 0.00
2: C1-C2-C3-O4 -172°; C2-C3-C5-C6 -174°; C5-C6-C7-O8 1°; C6-C7-O8-H19 74°; C6-C7-C9-C10 -66°; hydrogen bond O8-H···O11 2.00 Å | 3.73
3: C1-C2-C3-O4 5°; C2-C3-C5-C6 10°; C5-C6-C7-O8 138°; C6-C7-O8-H19 -178°; C6-C7-C9-C10 -179°; hydrogen bond O8-H···O11 2.08 Å | 6.34
4: C1-C2-C3-O4 -1°; C2-C3-C5-C6 170°; C5-C6-C7-O8 129°; C6-C7-O8-H19 -178°; C6-C7-C9-C10 -179°; hydrogen bond O8-H···O11 2.09 Å | 7.54
5: C1-C2-C3-O4 151°; C2-C3-C5-C6 -32°; C5-C6-C7-O8 -6°; C6-C7-O8-H19 -176°; C6-C7-C9-C10 177°; hydrogen bond O8-H···O11 2.09 Å | 7.98